Calculated effects of one substituent (isolated molecules, 298.15 K, ±0.02 eV):

Bond dissociation enthalpy:

substituent: molecule; product; bond dissociation enthalpy (eV)
carboxy: O=C(O)C1C=CNC=C1; O=C(O)[C]1C=CNC=C1 + [H]; 2.666
vinyl: C=CC1C=CNC=C1; C=C[C]1C=CNC=C1 + [H]; 2.723
cyano: N#CC1C=CNC=C1; N#C[C]1C=CNC=C1 + [H]; 2.755
4-chlorophenyl: Clc1ccc(C2C=CNC=C2)cc1; Clc1ccc([C]2C=CNC=C2)cc1 + [H]; 2.855
silyl: [SiH3]C1C=CNC=C1; [SiH3][C]1C=CNC=C1 + [H]; 2.947
H: C1=CNC=CC1; [CH]1C=CNC=C1 + [H]; 3.084
2-oxopropyl: CC(=O)CC1C=CNC=C1; CC(=O)C[C]1C=CNC=C1 + [H]; 3.100
ethyl: CCC1C=CNC=C1; CC[C]1C=CNC=C1 + [H]; 3.131
amino: NC1C=CNC=C1; N[C]1C=CNC=C1 + [H]; 3.167
propargyl: C#CCC1C=CNC=C1; C#CC[C]1C=CNC=C1 + [H]; 3.173
aminomethyl: NCC1C=CNC=C1; NC[C]1C=CNC=C1 + [H]; 3.192
acetoxy: CC(=O)OC1C=CNC=C1; CC(=O)O[C]1C=CNC=C1 + [H]; 3.461

4-fluorophenyl: Fc1ccc(CCCC2CC2)cc1; Fc1ccc(CC[CH]C2CC2)cc1 + [H]; 4.182
phenyl: c1ccc(CCCC2CC2)cc1; [CH](CCc1ccccc1)C1CC1 + [H]; 4.187
benzyl: c1ccc(CCCCC2CC2)cc1; [CH](CCCc1ccccc1)C1CC1 + [H]; 4.198
isopropyl: CC(C)CCCC1CC1; CC(C)CC[CH]C1CC1 + [H]; 4.201
methoxymethyl: COCCCCC1CC1; COCCC[CH]C1CC1 + [H]; 4.205
methylthio: CSCCCC1CC1; CSCC[CH]C1CC1 + [H]; 4.206
vinyl: C=CCCCC1CC1; C=CCC[CH]C1CC1 + [H]; 4.212
cyclopropyl: C(CC1CC1)CC1CC1; [CH](CCC1CC1)C1CC1 + [H]; 4.212
methyl: CCCCC1CC1; CCC[CH]C1CC1 + [H]; 4.213
bromo: BrCCCC1CC1; BrCC[CH]C1CC1 + [H]; 4.213
hydroxy: OCCCC1CC1; OCC[CH]C1CC1 + [H]; 4.215
carbamoyl: NC(=O)CCCC1CC1; NC(=O)CC[CH]C1CC1 + [H]; 4.215

Proton affinity:

substituent: molecule; product; proton affinity (eV)
nitro: CC(=O)OC(CCCO)[N+](=O)[O-]; CC(=[OH+])OC(CCCO)[N+](=O)[O-]; 8.491
hydroxy: CC(=O)OC(O)CCCO; CC(=[OH+])OC(O)CCCO; 8.912
H: CC(=O)OCCCCO; CC(=[OH+])OCCCCO; 8.966
cyclopropyl: CC(=O)OC(CCCO)C1CC1; CC(=[OH+])OC(CCCO)C1CC1; 9.038
carboxy: CC(=O)OC(CCCO)C(=O)O; CC(=[OH+])OC(CCCO)C(=O)O; 9.041
dimethylphosphino: CC(=O)OC(CCCO)P(C)C; CC(=[OH+])OC(CCCO)P(C)C; 9.407